## Computed geometry and vibrations (gas phase, Å, at the energy minimum)

### C=C[C@H](S/C=C/Cc1ccccc1)[C@H]1CO1, C14H16OS

32
C=C[C@H](S/C=C/Cc1ccccc1)[C@H]1CO1
H -0.93 1.31 -3.06
C -2.58 -3.26 0.85
S 0.51 -2.67 -0.86
C 0.06 1.03 -2.68
H -1.72 -1.27 0.58
H 3.09 3.35 -0.00
C -0.07 -2.69 0.87
H 0.01 -3.74 1.15
H 0.74 -0.30 -0.36
O -2.23 -2.65 2.10
H 2.50 1.99 -1.98
C 0.42 -0.94 -1.17
C 0.41 1.91 -1.51
C 0.84 -1.88 1.75
H -0.56 -0.50 2.52
H 1.34 4.03 1.61
H 0.76 1.22 -3.50
H -1.60 2.00 -0.76
C 0.47 -0.83 2.48
C -1.51 -2.27 0.93
C 1.08 3.44 0.74
C 1.73 2.30 -1.28
C 2.06 3.06 -0.16
H -0.27 -1.11 -3.14
H -2.31 -4.31 0.78
C 0.05 -0.44 -2.35
H 1.88 -2.19 1.74
C -0.57 2.30 -0.59
C -0.24 3.06 0.52
H -3.54 -2.98 0.46
H -1.01 3.35 1.22
H 1.18 -0.29 3.08

Vibrational wavenumbers, cm⁻¹: 13, 28, 35, 44, 70, 84, 118, 152, 177, 208, 228, 252, 277, 314, 336, 392, 410, 434, 441, 505, 548, 621, 629, 632, 711, 762, 768, 786, 808, 841, 859, 875, 889, 933, 936, 942, 953, 984, 987, 998, 1004, 1005, 1018, 1020, 1048, 1050, 1099, 1101, 1155, 1171, 1172, 1195, 1198, 1200, 1211, 1231, 1249, 1290, 1299, 1322, 1327, 1334, 1361, 1362, 1456, 1460, 1484, 1488, 1534, 1537, 1633, 1654, 1665, 1685, 3024, 3056, 3059, 3113, 3133, 3150, 3153, 3161, 3166, 3168, 3171, 3185, 3195, 3207, 3209, 3245
Zero-point energy: 7.154 eV
Entropy at 298.15 K (vibrations below 60 cm^-1 counted as 60): 539.4 J/(mol K)
Rotational constants (GHz): 0.723, 0.291, 0.257

### C=C[C@H](S/C=C/Cc1ccccc1)[C@@H]1CO1, C14H16OS

32
C=C[C@H](S/C=C/Cc1ccccc1)[C@@H]1CO1
C 0.51 1.89 -1.33
H -3.39 -0.51 0.92
H 0.21 1.57 -2.32
H 3.01 -2.17 -1.79
C -0.35 -1.75 -1.74
C 2.00 -2.16 -1.41
H -0.64 3.81 1.25
C 0.44 -2.56 0.38
C 0.95 -1.75 -2.23
C -0.62 -2.15 -0.43
H -2.74 -2.29 -0.67
H -2.17 -2.81 0.90
H -0.40 0.10 0.62
C 0.94 2.43 1.54
H -1.32 3.07 -1.03
H -1.16 -1.42 -2.37
H 0.24 -2.87 1.40
C -0.39 2.79 0.94
H 2.55 -2.89 0.53
C -1.44 0.27 0.86
C -0.38 2.76 -0.57
H 1.15 -1.44 -3.24
C -2.02 -2.05 0.12
C -2.35 -0.69 0.67
H 1.78 2.93 1.07
C 1.16 1.59 2.55
H 0.35 1.08 3.04
O 0.78 3.29 -1.21
S -1.81 1.83 1.56
H 1.20 1.24 -0.81
H 2.16 1.42 2.92
C 1.74 -2.57 -0.11

Vibrational wavenumbers, cm⁻¹: 12, 35, 43, 47, 78, 107, 122, 146, 200, 210, 237, 258, 267, 321, 337, 400, 411, 434, 487, 504, 540, 619, 629, 667, 712, 749, 769, 771, 803, 822, 860, 872, 889, 929, 935, 950, 955, 976, 987, 992, 1002, 1005, 1020, 1032, 1050, 1062, 1098, 1099, 1126, 1166, 1171, 1179, 1198, 1198, 1230, 1239, 1252, 1291, 1306, 1319, 1326, 1334, 1359, 1362, 1430, 1446, 1487, 1487, 1525, 1533, 1632, 1654, 1667, 1690, 3024, 3030, 3060, 3112, 3142, 3148, 3150, 3162, 3168, 3171, 3182, 3185, 3194, 3206, 3209, 3243
Zero-point energy: 7.156 eV
Entropy at 298.15 K (vibrations below 60 cm^-1 counted as 60): 533.4 J/(mol K)
Rotational constants (GHz): 0.647, 0.353, 0.302

### C=C[C@H](S/C=C\Cc1ccccc1)[C@@H]1CO1, C14H16OS

32
C=C[C@H](S/C=C\Cc1ccccc1)[C@@H]1CO1
C -1.88 0.64 0.72
C 1.61 -1.14 -1.44
H -1.23 2.46 4.20
C 0.68 -0.76 1.92
C -3.04 1.33 0.16
H -0.89 1.01 0.47
H 0.63 -2.50 -0.11
H -2.90 2.19 -0.48
H -1.88 0.13 4.17
H -2.97 -0.59 2.04
C 2.82 -0.92 -2.10
H 2.57 -0.45 1.13
C -1.98 -0.14 2.00
C 2.87 -0.15 -3.26
H 0.85 -0.04 2.71
C 0.45 -0.57 -1.96
H 3.73 -1.36 -1.71
H 1.74 1.00 -4.68
H -0.50 -0.73 -1.46
H -3.99 1.27 0.69
H 2.39 -2.63 -0.12
C 1.70 0.41 -3.77
O -2.59 0.09 -0.39
H -1.24 2.53 2.36
C 1.64 -1.00 1.02
C 0.49 0.20 -3.12
H 3.81 0.00 -3.77
C -1.39 1.95 3.26
C 1.56 -1.92 -0.15
S -0.87 -1.59 1.96
H -0.42 0.62 -3.52
C -1.75 0.67 3.24

Vibrational wavenumbers, cm⁻¹: 16, 20, 51, 57, 76, 94, 113, 150, 180, 185, 246, 260, 284, 340, 376, 412, 413, 463, 493, 536, 548, 595, 617, 628, 714, 731, 745, 770, 804, 843, 854, 866, 878, 927, 938, 943, 961, 978, 979, 993, 1010, 1018, 1024, 1035, 1048, 1051, 1102, 1105, 1157, 1169, 1177, 1184, 1196, 1199, 1226, 1228, 1260, 1286, 1290, 1320, 1327, 1334, 1363, 1381, 1451, 1458, 1485, 1487, 1532, 1532, 1632, 1650, 1658, 1683, 3047, 3056, 3108, 3110, 3133, 3142, 3152, 3166, 3167, 3169, 3175, 3184, 3193, 3205, 3206, 3244
Zero-point energy: 7.166 eV
Entropy at 298.15 K (vibrations below 60 cm^-1 counted as 60): 535.6 J/(mol K)
Rotational constants (GHz): 0.783, 0.292, 0.245

### C=C[C@H](S/C=C/Cc1ccccc1)c1cccs1, C16H16S2

34
C=C[C@H](S/C=C/Cc1ccccc1)c1cccs1
C -2.44 0.73 -0.60
H 0.83 -5.02 -0.96
C 1.15 1.79 0.74
S -1.81 -0.04 1.76
H -2.66 -2.21 1.03
H 3.16 -4.73 -0.16
H -0.64 -3.04 -1.20
C 2.99 -2.60 0.03
C -2.79 -0.65 -0.52
H -2.19 3.06 1.58
C -2.14 4.55 -0.54
C 2.17 -1.48 -0.11
C 0.38 -2.92 -0.86
H 0.20 -0.79 -0.65
H -2.86 4.87 0.20
C -1.90 1.20 0.57
C 1.21 -4.03 -0.72
C 2.51 -3.87 -0.28
C -1.48 2.61 0.88
H 1.34 2.24 -0.23
C -2.51 -1.19 0.70
H 2.85 0.47 -0.72
H -0.69 3.15 -1.10
C 0.86 -1.65 -0.55
H 1.53 0.22 2.06
C -1.40 3.46 -0.35
C 2.69 -0.09 0.21
S 0.09 2.66 1.84
H 4.01 -2.48 0.37
H -2.60 1.35 -1.46
C 1.75 0.66 1.10
H -3.23 -1.21 -1.34
H -2.04 5.15 -1.43
H 3.67 -0.19 0.69

Vibrational wavenumbers, cm⁻¹: 18, 27, 50, 59, 64, 74, 83, 131, 157, 171, 215, 250, 270, 283, 317, 340, 364, 402, 413, 443, 488, 511, 572, 584, 600, 628, 646, 710, 711, 726, 754, 761, 786, 808, 832, 851, 862, 867, 871, 914, 924, 940, 945, 955, 983, 990, 1006, 1016, 1018, 1049, 1061, 1088, 1096, 1100, 1124, 1170, 1187, 1189, 1198, 1221, 1230, 1262, 1267, 1288, 1311, 1321, 1326, 1341, 1366, 1386, 1460, 1478, 1480, 1488, 1531, 1569, 1631, 1651, 1666, 1688, 3031, 3048, 3075, 3143, 3146, 3159, 3162, 3168, 3169, 3182, 3193, 3204, 3210, 3223, 3239, 3250
Zero-point energy: 7.390 eV
Entropy at 298.15 K (vibrations below 60 cm^-1 counted as 60): 568.1 J/(mol K)
Rotational constants (GHz): 0.575, 0.237, 0.196

### C=C[C@H](S/C=C/Cl)C(=O)O, C6H7ClO2S

17
C=C[C@H](S/C=C/Cl)C(=O)O
Cl 3.38 -1.63 -2.12
H -0.96 -1.05 3.38
H -2.44 0.94 -2.22
H -0.84 -0.59 -1.18
S 1.24 0.96 0.57
H 2.82 0.66 -1.79
C -0.55 0.56 0.66
O -0.58 -1.77 1.25
C -1.15 0.32 -0.68
H 1.64 -1.43 0.15
C -2.03 1.15 -1.24
C 1.85 -0.45 -0.27
C -0.70 -0.62 1.59
H -2.35 2.05 -0.74
O -0.94 -0.24 2.85
H -0.98 1.44 1.14
C 2.61 -0.29 -1.35

Vibrational wavenumbers, cm⁻¹: 34, 59, 61, 88, 110, 170, 209, 228, 269, 304, 370, 394, 470, 590, 606, 677, 713, 793, 816, 833, 863, 916, 946, 948, 996, 1015, 1137, 1177, 1221, 1229, 1279, 1303, 1321, 1405, 1466, 1614, 1690, 1805, 3106, 3147, 3185, 3186, 3219, 3242, 3765
Zero-point energy: 3.284 eV
Entropy at 298.15 K (vibrations below 60 cm^-1 counted as 60): 453.2 J/(mol K)
Rotational constants (GHz): 1.420, 0.506, 0.463

### C=C[C@H](S/C=C\Cl)C(=O)O, C6H7ClO2S

17
C=C[C@H](S/C=C\Cl)C(=O)O
C -1.72 -0.05 2.56
H -0.63 0.75 -2.27
H -0.16 -2.11 -1.26
C 1.34 0.95 -0.47
Cl -1.28 -0.92 3.98
C -0.95 -0.04 1.47
S 0.57 -0.89 1.37
C 1.01 -0.52 -0.36
C -0.73 -0.32 -2.19
C -0.01 -1.04 -1.32
O 0.53 1.84 -0.55
O 2.66 1.16 -0.44
H 1.94 -1.08 -0.48
H -2.65 0.48 2.63
H -1.26 0.53 0.61
H -1.44 -0.82 -2.83
H 2.79 2.12 -0.46

Vibrational wavenumbers, cm⁻¹: 23, 52, 76, 91, 123, 148, 211, 236, 300, 386, 424, 490, 561, 596, 612, 666, 692, 720, 745, 822, 865, 892, 900, 961, 995, 1021, 1122, 1161, 1189, 1231, 1305, 1323, 1332, 1426, 1453, 1625, 1685, 1809, 3090, 3160, 3172, 3199, 3239, 3259, 3765
Zero-point energy: 3.295 eV
Entropy at 298.15 K (vibrations below 60 cm^-1 counted as 60): 445.3 J/(mol K)
Rotational constants (GHz): 1.725, 0.524, 0.483